Enthalpies of isomers, computed (gas phase, 298.15 K)

**C19H25N3OS (±0.3 kcal/mol)**

isomer                                                       ΔH relative to the lowest isomer listed (kcal/mol)
C=C(/N=C/[C@@H]1S[C@@H]2CCCCC[C@H]2c2ccncc21)[C@@]1(OC)CN1   0.0
C=C(/N=C/[C@@H]1S[C@@H]2CCCCC[C@@H]2c2ccncc21)[C@@]1(OC)CN1  0.9
C=C(/N=C/[C@@H]1S[C@H]2CCCCC[C@@H]2c2ccncc21)[C@@]1(OC)CN1   2.0
C=C(/N=C/[C@@H]1S[C@@H]2CCCCC[C@H]2c2ccncc21)[C@]1(OC)CN1    2.1

**C7H15N3O (±0.2 kcal/mol)**

isomer                      ΔH relative to the lowest isomer listed (kcal/mol)
NC(=O)[C@@H]1NCCCC[C@H]1N   0.0
NC(=O)[C@@H]1NCCCC[C@@H]1N  0.4

**C13H19NO4 (±0.8 kcal/mol)**

isomer                                            ΔH relative to the lowest isomer listed (kcal/mol)
CC(C)(C)C[C@@H](O)[C@H](O)c1ccc([N+](=O)[O-])cc1  0.0
CO[C@@](O)(CC(C)(C)C)c1ccc([N+](=O)[O-])cc1       5.1
COC(CC(C)C)(OC)c1ccc([N+](=O)[O-])cc1             16.2

**C6H10O2 (±0.18 kcal/mol)**

isomer                       ΔH relative to the lowest isomer listed (kcal/mol)
CC[C@@H]1O[C@H]1[C@@H]1CO1   0.0
CC[C@@H]1O[C@@H]1[C@H]1CO1   1.0
CC[C@@H]1O[C@@H]1[C@@H]1CO1  1.4
CC[C@@H]1O[C@H]1[C@H]1CO1    1.8

**C9H12O (±0.2 kcal/mol)**

isomer             ΔH relative to the lowest isomer listed (kcal/mol)
C=C(C#CC)CO/C=C/C  0.0
C=C(C#CC)CO/C=C\C  0.2

**C12H25NSi (±0.2 kcal/mol)**

isomer                              ΔH relative to the lowest isomer listed (kcal/mol)
C[Si](C)(C)[C@@]12CCCC[C@H]1CCNC2   0.0
C[Si](C)(C)[C@@]12CCCC[C@@H]1CCNC2  0.2

**C9H12S2 (±0.5 kcal/mol)**

isomer           ΔH relative to the lowest isomer listed (kcal/mol)
CSSCc1ccc(C)cc1  0.0
CSSCCc1ccccc1    3.5
SCSCCc1ccccc1    8.4
CSCSCc1ccccc1    8.8

**C15H17NO (±0.7 kcal/mol)**

isomer                             ΔH relative to the lowest isomer listed (kcal/mol)
CC(=O)Nc1ccc2cccc(C(C)C)c2c1       0.0
COCCc1cccc(-c2ccc(N)cc2)c1         27.7
COc1ccc([C@@H](CN)c2ccccc2)cc1     33.9
COc1ccc(-c2cccc(N(C)C)c2)cc1       39.4
C#CC/C=C/CO[C@@H](C=C)c1ccc(N)cc1  98.9